Computed conformers (gas phase, atoms numbered as in the SMILES, hydrogens last, ±0.4 kJ/mol)

C=C(C)[SiH2]CS(C)(=O)=O:

conformer	shape	relative energy (kJ/mol)
1	C1-C2-Si4-C5 -109°; C2-Si4-C5-S6 -93°; Si4-C5-S6-C7 173°	0.0
2	C1-C2-Si4-C5 102°; C2-Si4-C5-S6 80°; Si4-C5-S6-C7 -179°	0.3
3	C1-C2-Si4-C5 -108°; C2-Si4-C5-S6 -86°; Si4-C5-S6-C7 -74°	1.8
4	C1-C2-Si4-C5 113°; C2-Si4-C5-S6 -61°; Si4-C5-S6-C7 79°	2.7
5	C1-C2-Si4-C5 136°; C2-Si4-C5-S6 -59°; Si4-C5-S6-C7 -65°	3.2

C=CCC[SiH2]C:

conformer	shape	relative energy (kJ/mol)
1	C1-C2-C3-C4 119°; C2-C3-C4-Si5 179°; C3-C4-Si5-C6 61°	0.0
2	C1-C2-C3-C4 0°; C2-C3-C4-Si5 -180°; C3-C4-Si5-C6 180°	0.1
3	C1-C2-C3-C4 -117°; C2-C3-C4-Si5 -180°; C3-C4-Si5-C6 62°	0.2
4	C1-C2-C3-C4 1°; C2-C3-C4-Si5 180°; C3-C4-Si5-C6 62°	0.2
5	C1-C2-C3-C4 -122°; C2-C3-C4-Si5 60°; C3-C4-Si5-C6 49°	0.6

C=CCC[SiH2]C(C)C:

conformer	shape	relative energy (kJ/mol)
1	C1-C2-C3-C4 -119°; C2-C3-C4-Si5 -179°; C3-C4-Si5-C6 -57°; C4-Si5-C6-C7 -56°	0.0
2	C1-C2-C3-C4 -119°; C2-C3-C4-Si5 179°; C3-C4-Si5-C6 58°; C4-Si5-C6-C7 179°	0.3
3	C1-C2-C3-C4 0°; C2-C3-C4-Si5 180°; C3-C4-Si5-C6 -178°; C4-Si5-C6-C7 -59°	1.2
4	C1-C2-C3-C4 -119°; C2-C3-C4-Si5 -179°; C3-C4-Si5-C6 179°; C4-Si5-C6-C7 60°	1.2
5	C1-C2-C3-C4 -118°; C2-C3-C4-Si5 -180°; C3-C4-Si5-C6 -179°; C4-Si5-C6-C7 62°	1.4

C=CCC[SiH2]C1CCC1:

conformer	shape	relative energy (kJ/mol)
1	C1-C2-C3-C4 118°; C2-C3-C4-Si5 180°; C3-C4-Si5-C6 62°; C4-Si5-C6-C7 167°	0.0
2	C1-C2-C3-C4 -118°; C2-C3-C4-Si5 -179°; C3-C4-Si5-C6 62°; C4-Si5-C6-C7 63°	0.2
3	C1-C2-C3-C4 -118°; C2-C3-C4-Si5 -178°; C3-C4-Si5-C6 61°; C4-Si5-C6-C7 -176°	0.3
4	C1-C2-C3-C4 0°; C2-C3-C4-Si5 -180°; C3-C4-Si5-C6 -179°; C4-Si5-C6-C7 170°	0.6
5	C1-C2-C3-C4 -119°; C2-C3-C4-Si5 -179°; C3-C4-Si5-C6 -178°; C4-Si5-C6-C7 66°	0.6

C=CCC[SiH2]C=C:

conformer	shape	relative energy (kJ/mol)
1	C1-C2-C3-C4 -121°; C2-C3-C4-Si5 179°; C3-C4-Si5-C6 -61°; C4-Si5-C6-C7 115°	0.0
2	C1-C2-C3-C4 0°; C2-C3-C4-Si5 -179°; C3-C4-Si5-C6 62°; C4-Si5-C6-C7 -117°	0.0
3	C1-C2-C3-C4 -118°; C2-C3-C4-Si5 -179°; C3-C4-Si5-C6 62°; C4-Si5-C6-C7 -115°	0.1
4	C1-C2-C3-C4 120°; C2-C3-C4-Si5 -64°; C3-C4-Si5-C6 -51°; C4-Si5-C6-C7 115°	0.5
5	C1-C2-C3-C4 -119°; C2-C3-C4-Si5 179°; C3-C4-Si5-C6 178°; C4-Si5-C6-C7 118°	1.0

C=CCC[SiH2]CC=C:

conformer	shape	relative energy (kJ/mol)
1	C1-C2-C3-C4 -118°; C2-C3-C4-Si5 -178°; C3-C4-Si5-C6 -57°; C4-Si5-C6-C7 -58°; Si5-C6-C7-C8 109°	0.0
2	C1-C2-C3-C4 -123°; C2-C3-C4-Si5 59°; C3-C4-Si5-C6 50°; C4-Si5-C6-C7 60°; Si5-C6-C7-C8 -110°	0.3
3	C1-C2-C3-C4 -123°; C2-C3-C4-Si5 64°; C3-C4-Si5-C6 -80°; C4-Si5-C6-C7 -59°; Si5-C6-C7-C8 110°	1.0
4	C1-C2-C3-C4 -119°; C2-C3-C4-Si5 -179°; C3-C4-Si5-C6 -57°; C4-Si5-C6-C7 -53°; Si5-C6-C7-C8 -104°	1.7
5	C1-C2-C3-C4 119°; C2-C3-C4-Si5 -178°; C3-C4-Si5-C6 -57°; C4-Si5-C6-C7 -54°; Si5-C6-C7-C8 -103°	2.0